## Bond strengths (computed, isolated molecules, 298.15 K, some bonds left out, machine-learned potential, ±0.4 kcal/mol)

### NC(=O)CC(=O)CC(=O)O

bond,radicals formed,bond dissociation enthalpy (kcal/mol)
N-H,[NH]C(=O)CC(=O)CC(=O)O + hydrogen atom ([H]),113.0
O-H,NC(=O)CC(=O)CC([O])=O + hydrogen atom ([H]),110.9
C-O,NC(=O)CC(=O)C[C]=O + hydroxyl radical ([OH]),109.2
C-N,amino radical ([NH2]) + O=[C]CC(=O)CC(=O)O,99.9
C-H,NC(=O)CC(=O)[CH]C(=O)O + hydrogen atom ([H]),92.9
C-H,NC(=O)[CH]C(=O)CC(=O)O + hydrogen atom ([H]),92.3
C-C,[CH2]C(=O)CC(N)=O + O=[C]O,84.4
C-C,[CH2]C(N)=O + O=[C]CC(=O)O,82.2
C-C,N[C]=O + [CH2]C(=O)CC(=O)O,81.9
C-C,NC(=O)C[C]=O + [CH2]C(=O)O,79.2

### NC(=O)CC(=O)S

bond,radicals formed,bond dissociation enthalpy (kcal/mol)
N-H,[NH]C(=O)CC(=O)S + hydrogen atom ([H]),114.8
C-N,amino radical ([NH2]) + O=[C]CC(=O)S,101.9
C-H,NC(=O)[CH]C(=O)S + hydrogen atom ([H]),91.9
S-H,NC(=O)CC(=O)[S] + hydrogen atom ([H]),88.9
C-C,N[C]=O + [CH2]C(=O)S,82.5
C-C,[CH2]C(N)=O + O=[C]S,78.0
C-S,NC(=O)C[C]=O + sulfanyl radical ([SH]),75.1

### NC(=O)COC(F)(F)F

bond,radicals formed,bond dissociation enthalpy (kcal/mol)
C-F,NC(=O)CO[C](F)F + fluorine atom ([F]),128.1
N-H,[NH]C(=O)COC(F)(F)F + hydrogen atom ([H]),115.8
C-O,NC(=O)C[O] + F[C](F)F,102.8
C-N,amino radical ([NH2]) + O=[C]COC(F)(F)F,102.4
C-H,NC(=O)[CH]OC(F)(F)F + hydrogen atom ([H]),94.3
C-O,[CH2]C(N)=O + [O]C(F)(F)F,94.2
C-C,N[C]=O + [CH2]OC(F)(F)F,86.9

### NC(=O)CS

bond,radicals formed,bond dissociation enthalpy (kcal/mol)
N-H,[NH]C(=O)CS + hydrogen atom ([H]),113.5
C-N,amino radical ([NH2]) + O=[C]CS,99.7
S-H,NC(=O)C[S] + hydrogen atom ([H]),87.0
C-H,NC(=O)[CH]S + hydrogen atom ([H]),85.7
C-C,N[C]=O + [CH2]S,81.1
C-S,[CH2]C(N)=O + sulfanyl radical ([SH]),71.5

### NCC(=O)Br

bond,radicals formed,bond dissociation enthalpy (kcal/mol)
N-H,[NH]CC(=O)Br + hydrogen atom ([H]),102.3
C-N,amino radical ([NH2]) + [CH2]C(=O)Br,82.6
C-H,N[CH]C(=O)Br + hydrogen atom ([H]),78.1
C-Br,NC[C]=O + bromine atom ([Br]),69.7

### NCC(=O)C1CC1

bond,radicals formed,bond dissociation enthalpy (kcal/mol)
C-H,NCC(=O)C1[CH]C1 + hydrogen atom ([H]),109.5
C-H,NCC(=O)[C]1CC1 + hydrogen atom ([H]),106.1
N-H,[NH]CC(=O)C1CC1 + hydrogen atom ([H]),100.2
C-C,NC[C]=O + [CH]1CC1,95.6
C-N,amino radical ([NH2]) + [CH2]C(=O)C1CC1,80.8
C-C,[CH2]N + O=[C]C1CC1,78.2
C-H,N[CH]C(=O)C1CC1 + hydrogen atom ([H]),76.7

### NCC(=O)CBr

bond,radicals formed,bond dissociation enthalpy (kcal/mol)
N-H,[NH]CC(=O)CBr + hydrogen atom ([H]),100.6
C-H,NCC(=O)[CH]Br + hydrogen atom ([H]),90.9
C-C,NC[C]=O + [CH2]Br,80.5
C-N,amino radical ([NH2]) + [CH2]C(=O)CBr,80.0
C-C,[CH2]N + O=[C]CBr,76.4
C-H,N[CH]C(=O)CBr + hydrogen atom ([H]),75.2
C-Br,[CH2]C(=O)CN + bromine atom ([Br]),62.3

### NCC(=O)CC1CC1

bond,radicals formed,bond dissociation enthalpy (kcal/mol)
C-H,NCC(=O)CC1[CH]C1 + hydrogen atom ([H]),108.6
C-H,NCC(=O)C[C]1CC1 + hydrogen atom ([H]),106.0
N-H,[NH]CC(=O)CC1CC1 + hydrogen atom ([H]),100.0
C-C,[CH2]C(=O)CN + [CH]1CC1,92.4
C-H,NCC(=O)[CH]C1CC1 + hydrogen atom ([H]),87.7
C-N,amino radical ([NH2]) + [CH2]C(=O)CC1CC1,80.5
C-C,NC[C]=O + [CH2]C1CC1,80.1
C-C,[CH2]N + O=[C]CC1CC1,76.7
C-H,N[CH]C(=O)CC1CC1 + hydrogen atom ([H]),76.2